Bonds broken and formed (calculated, gas phase, 298.15 K, bond dissociation enthalpies in kJ/mol, ±2 kJ/mol)

COCC(C)C1CC1 + F -> CC(F)C1CC1 + COC; broken C-C in COCC(C)C1CC1 351.3, F-H in F 570.3; formed C-F in CC(F)C1CC1 474.7, C-H in COC 402.0; ΔH 921.6 - 876.7 = 44.9 kJ/mol